# Computed bond strengths (isolated molecules, 298.15 K, machine-learned potential, ±0.5 kcal/mol)

## CC(=O)c1c[nH]c(O)n1

{"bond": "C-H", "radicals_formed": "CC(=O)c1[c][nH]c(O)n1 + [H]", "bond_dissociation_enthalpy_kcal_per_mol": 122.1}
{"bond": "C-O", "radicals_formed": "CC(=O)c1c[nH][c]n1 + [OH]", "bond_dissociation_enthalpy_kcal_per_mol": 119.4}
{"bond": "C-C", "radicals_formed": "C[C]=O + Oc1n[c]c[nH]1", "bond_dissociation_enthalpy_kcal_per_mol": 106.2}
{"bond": "C-H", "radicals_formed": "[CH2]C(=O)c1c[nH]c(O)n1 + [H]", "bond_dissociation_enthalpy_kcal_per_mol": 95.8}
{"bond": "N-H", "radicals_formed": "CC(=O)C1=C[N]C(O)=N1 + [H]", "bond_dissociation_enthalpy_kcal_per_mol": 88.6}
{"bond": "C-C", "radicals_formed": "[CH3] + O=[C]c1c[nH]c(O)n1", "bond_dissociation_enthalpy_kcal_per_mol": 87.1}
{"bond": "O-H", "radicals_formed": "CC(=O)c1c[nH]c([O])n1 + [H]", "bond_dissociation_enthalpy_kcal_per_mol": 79.3}

## CC(=O)c1c[nH]c(S)n1

{"bond": "C-H", "radicals_formed": "CC(=O)c1[c][nH]c(S)n1 + [H]", "bond_dissociation_enthalpy_kcal_per_mol": 121.9}
{"bond": "C-C", "radicals_formed": "C[C]=O + Sc1n[c]c[nH]1", "bond_dissociation_enthalpy_kcal_per_mol": 105.8}
{"bond": "C-H", "radicals_formed": "[CH2]C(=O)c1c[nH]c(S)n1 + [H]", "bond_dissociation_enthalpy_kcal_per_mol": 95.8}
{"bond": "C-S", "radicals_formed": "CC(=O)c1c[nH][c]n1 + [SH]", "bond_dissociation_enthalpy_kcal_per_mol": 91.6}
{"bond": "N-H", "radicals_formed": "CC(=O)C1=C[N]C(S)=N1 + [H]", "bond_dissociation_enthalpy_kcal_per_mol": 88.3}
{"bond": "C-C", "radicals_formed": "[CH3] + O=[C]c1c[nH]c(S)n1", "bond_dissociation_enthalpy_kcal_per_mol": 87.7}
{"bond": "S-H", "radicals_formed": "CC(=O)c1c[nH]c([S])n1 + [H]", "bond_dissociation_enthalpy_kcal_per_mol": 76.5}

## CC(=O)c1c[nH]c([N+](=O)[O-])n1

{"bond": "C-H", "radicals_formed": "CC(=O)c1[c][nH]c([N+](=O)[O-])n1 + [H]", "bond_dissociation_enthalpy_kcal_per_mol": 122.3}
{"bond": "C-C", "radicals_formed": "C[C]=O + O=[N+]([O-])c1n[c]c[nH]1", "bond_dissociation_enthalpy_kcal_per_mol": 105.3}
{"bond": "N-H", "radicals_formed": "CC(=O)C1=C[N]C([N+](=O)[O-])=N1 + [H]", "bond_dissociation_enthalpy_kcal_per_mol": 102.7}
{"bond": "C-H", "radicals_formed": "[CH2]C(=O)c1c[nH]c([N+](=O)[O-])n1 + [H]", "bond_dissociation_enthalpy_kcal_per_mol": 95.7}
{"bond": "C-C", "radicals_formed": "[CH3] + O=[C]c1c[nH]c([N+](=O)[O-])n1", "bond_dissociation_enthalpy_kcal_per_mol": 89.3}
{"bond": "C-N", "radicals_formed": "CC(=O)c1c[nH][c]n1 + O=[N+][O-]", "bond_dissociation_enthalpy_kcal_per_mol": 72.7}

## CC(=O)c1nc(-c2ccccc2)c[nH]1

{"bond": "C-C", "radicals_formed": "CC(=O)c1n[c]c[nH]1 + [c]1ccccc1", "bond_dissociation_enthalpy_kcal_per_mol": 124.7}
{"bond": "C-H", "radicals_formed": "CC(=O)c1nc(-c2ccccc2)[c][nH]1 + [H]", "bond_dissociation_enthalpy_kcal_per_mol": 119.8}
{"bond": "C-H", "radicals_formed": "CC(=O)c1nc(-c2cc[c]cc2)c[nH]1 + [H]", "bond_dissociation_enthalpy_kcal_per_mol": 113.0}
{"bond": "C-H", "radicals_formed": "CC(=O)c1nc(-c2c[c]ccc2)c[nH]1 + [H]", "bond_dissociation_enthalpy_kcal_per_mol": 112.6}
{"bond": "C-H", "radicals_formed": "CC(=O)c1nc(-c2[c]cccc2)c[nH]1 + [H]", "bond_dissociation_enthalpy_kcal_per_mol": 112.1}
{"bond": "C-C", "radicals_formed": "C[C]=O + [c]1nc(-c2ccccc2)c[nH]1", "bond_dissociation_enthalpy_kcal_per_mol": 106.9}
{"bond": "N-H", "radicals_formed": "CC(=O)C1=NC(c2ccccc2)=C[N]1 + [H]", "bond_dissociation_enthalpy_kcal_per_mol": 96.7}
{"bond": "C-H", "radicals_formed": "[CH2]C(=O)c1nc(-c2ccccc2)c[nH]1 + [H]", "bond_dissociation_enthalpy_kcal_per_mol": 95.7}
{"bond": "C-C", "radicals_formed": "[CH3] + O=[C]c1nc(-c2ccccc2)c[nH]1", "bond_dissociation_enthalpy_kcal_per_mol": 90.6}

## CC(=O)c1nc(Br)c[nH]1

{"bond": "C-H", "radicals_formed": "CC(=O)c1nc(Br)[c][nH]1 + [H]", "bond_dissociation_enthalpy_kcal_per_mol": 122.0}
{"bond": "C-C", "radicals_formed": "C[C]=O + Brc1c[nH][c]n1", "bond_dissociation_enthalpy_kcal_per_mol": 107.4}
{"bond": "N-H", "radicals_formed": "CC(=O)C1=NC(Br)=C[N]1 + [H]", "bond_dissociation_enthalpy_kcal_per_mol": 99.4}
{"bond": "C-H", "radicals_formed": "[CH2]C(=O)c1nc(Br)c[nH]1 + [H]", "bond_dissociation_enthalpy_kcal_per_mol": 95.7}
{"bond": "C-C", "radicals_formed": "[CH3] + O=[C]c1nc(Br)c[nH]1", "bond_dissociation_enthalpy_kcal_per_mol": 91.1}
{"bond": "C-Br", "radicals_formed": "CC(=O)c1n[c]c[nH]1 + [Br]", "bond_dissociation_enthalpy_kcal_per_mol": 84.8}

## CC(=O)c1nc(C(=O)O)c[nH]1

{"bond": "C-H", "radicals_formed": "CC(=O)c1nc(C(=O)O)[c][nH]1 + [H]", "bond_dissociation_enthalpy_kcal_per_mol": 122.6}
{"bond": "C-C", "radicals_formed": "CC(=O)c1n[c]c[nH]1 + O=[C]O", "bond_dissociation_enthalpy_kcal_per_mol": 111.8}
{"bond": "O-H", "radicals_formed": "CC(=O)c1nc(C([O])=O)c[nH]1 + [H]", "bond_dissociation_enthalpy_kcal_per_mol": 111.1}
{"bond": "C-O", "radicals_formed": "CC(=O)c1nc([C]=O)c[nH]1 + [OH]", "bond_dissociation_enthalpy_kcal_per_mol": 110.5}
{"bond": "C-C", "radicals_formed": "C[C]=O + O=C(O)c1c[nH][c]n1", "bond_dissociation_enthalpy_kcal_per_mol": 106.7}
{"bond": "N-H", "radicals_formed": "CC(=O)C1=NC(C(=O)O)=C[N]1 + [H]", "bond_dissociation_enthalpy_kcal_per_mol": 106.3}
{"bond": "C-H", "radicals_formed": "[CH2]C(=O)c1nc(C(=O)O)c[nH]1 + [H]", "bond_dissociation_enthalpy_kcal_per_mol": 95.8}
{"bond": "C-C", "radicals_formed": "[CH3] + O=[C]c1nc(C(=O)O)c[nH]1", "bond_dissociation_enthalpy_kcal_per_mol": 91.1}

## CC(=O)c1nc(C(C)(C)C)c[nH]1

{"bond": "C-H", "radicals_formed": "CC(=O)c1nc(C(C)(C)C)[c][nH]1 + [H]", "bond_dissociation_enthalpy_kcal_per_mol": 119.9}
{"bond": "C-C", "radicals_formed": "CC(=O)c1n[c]c[nH]1 + C[C](C)C", "bond_dissociation_enthalpy_kcal_per_mol": 107.0}
{"bond": "C-C", "radicals_formed": "C[C]=O + CC(C)(C)c1c[nH][c]n1", "bond_dissociation_enthalpy_kcal_per_mol": 106.6}
{"bond": "C-H", "radicals_formed": "[CH2]C(C)(C)c1c[nH]c(C(C)=O)n1 + [H]", "bond_dissociation_enthalpy_kcal_per_mol": 102.7}
{"bond": "N-H", "radicals_formed": "CC(=O)C1=NC(C(C)(C)C)=C[N]1 + [H]", "bond_dissociation_enthalpy_kcal_per_mol": 100.2}
{"bond": "C-H", "radicals_formed": "[CH2]C(=O)c1nc(C(C)(C)C)c[nH]1 + [H]", "bond_dissociation_enthalpy_kcal_per_mol": 95.6}
{"bond": "C-C", "radicals_formed": "[CH3] + CC(C)(C)c1c[nH]c([C]=O)n1", "bond_dissociation_enthalpy_kcal_per_mol": 90.3}
{"bond": "C-C", "radicals_formed": "C[C](C)c1c[nH]c(C(C)=O)n1 + [CH3]", "bond_dissociation_enthalpy_kcal_per_mol": 77.8}

## CC(=O)c1nc(C(C)C)c[nH]1

{"bond": "C-H", "radicals_formed": "CC(=O)c1nc(C(C)C)[c][nH]1 + [H]", "bond_dissociation_enthalpy_kcal_per_mol": 120.2}
{"bond": "C-C", "radicals_formed": "CC(=O)c1n[c]c[nH]1 + C[CH]C", "bond_dissociation_enthalpy_kcal_per_mol": 107.7}
{"bond": "C-C", "radicals_formed": "C[C]=O + CC(C)c1c[nH][c]n1", "bond_dissociation_enthalpy_kcal_per_mol": 106.6}
{"bond": "C-H", "radicals_formed": "[CH2]C(C)c1c[nH]c(C(C)=O)n1 + [H]", "bond_dissociation_enthalpy_kcal_per_mol": 102.6}
{"bond": "N-H", "radicals_formed": "CC(=O)C1=NC(C(C)C)=C[N]1 + [H]", "bond_dissociation_enthalpy_kcal_per_mol": 100.3}
{"bond": "C-H", "radicals_formed": "[CH2]C(=O)c1nc(C(C)C)c[nH]1 + [H]", "bond_dissociation_enthalpy_kcal_per_mol": 95.6}
{"bond": "C-C", "radicals_formed": "[CH3] + CC(C)c1c[nH]c([C]=O)n1", "bond_dissociation_enthalpy_kcal_per_mol": 90.2}
{"bond": "C-H", "radicals_formed": "C[C](C)c1c[nH]c(C(C)=O)n1 + [H]", "bond_dissociation_enthalpy_kcal_per_mol": 87.1}
{"bond": "C-C", "radicals_formed": "C[CH]c1c[nH]c(C(C)=O)n1 + [CH3]", "bond_dissociation_enthalpy_kcal_per_mol": 78.5}